Reaction thermochemistry (calculated, gas phase, 298.15 K, machine-learned potential, ±0.03 eV)

reaction: type, ΔH (eV), ΔG (eV), log10 K
- O=C(O)CC#CCO + CO (methanol) → COC(=O)CC#CCO + O (water): esterification with methanol, -0.219, -0.166, 2.8
- O=C(O)CC#CCO → CC#CCO + O=C=O (carbon dioxide): loss of carbon dioxide, -0.436, -0.903, 15.3
- O=C(O)CC#CCO + ClCl (chlorine) → O=C(O)CC#CC(O)Cl + Cl (hydrogen chloride): chlorination of a saturated carbon, -1.325, -1.286, 21.7
- O=C(O)CC#CCO → O=CC#CCC(=O)O + [H][H] (hydrogen): loss of hydrogen from the alcohol, 0.814, 0.435, -7.4
- O=CCC#CCC1CC1 + [H][H] (hydrogen) → O=CCC=CCC1CC1: hydrogenation of the C#C bond to C=C, -1.714, -1.319, 22.3
- O=CCC#CCC1CC1 + C#N (hydrogen cyanide) → N#CC(O)CC#CCC1CC1: addition of hydrogen cyanide to the carbonyl group, -0.640, -0.131, 2.2
- O=CCC#CCC1CC1 + C (methane) → C=O (formaldehyde) + CCC#CCC1CC1: exchange of groups with methane, 0.398, 0.352, -5.9
- O=CCC#CCC1CC1 + CN (methylamine) → CN=CCC#CCC1CC1 + O (water): imine formation with methylamine, -0.228, -0.156, 2.6